Reaction enthalpies from bond strengths, computed (gas phase, 298.15 K, bond dissociation enthalpies in kJ/mol, ±2 kJ/mol)

COCC1C=CC=C1 + ClCl -> ClC1C=CC=C1 + COCCl
Broken: C-C in COCC1C=CC=C1 285, Cl-Cl in ClCl 242
Formed: C-Cl in ClC1C=CC=C1 266, C-Cl in COCCl 349
ΔH = 527 - 615 = -88 kJ/mol